Calculated conformers (gas phase, atoms numbered as in the SMILES, hydrogens last, from a machine-learned potential, ±0.1 kcal/mol)

C=C[C@@H](CC(C)=O)S/C=C/O:

conformer: shape, ΔE (kcal/mol)
1: C1-C2-C3-C4 122°; C2-C3-C4-C5 -74°; C3-C4-C5-C6 158°; C2-C3-S8-C9 60°; C3-S8-C9-C10 111°, 0.00
2: C1-C2-C3-C4 129°; C2-C3-C4-C5 -169°; C3-C4-C5-C6 -130°; C2-C3-S8-C9 66°; C3-S8-C9-C10 108°, 0.25
3: C1-C2-C3-C4 129°; C2-C3-C4-C5 63°; C3-C4-C5-C6 108°; C2-C3-S8-C9 61°; C3-S8-C9-C10 112°, 1.53
4: C1-C2-C3-C4 -11°; C2-C3-C4-C5 -70°; C3-C4-C5-C6 155°; C2-C3-S8-C9 164°; C3-S8-C9-C10 -106°, 1.86
5: C1-C2-C3-C4 -6°; C2-C3-C4-C5 -172°; C3-C4-C5-C6 -152°; C2-C3-S8-C9 123°; C3-S8-C9-C10 -120°, 2.31

C=C[C@@H](CC(C)=O)S/C=C\O:

1: C1-C2-C3-C4 118°; C2-C3-C4-C5 -173°; C3-C4-C5-C6 87°; C2-C3-S8-C9 -56°; C3-S8-C9-C10 -95°; hydrogen bond O11-H···O7 1.84 Å, 0.00
2: C1-C2-C3-C4 -15°; C2-C3-C4-C5 -165°; C3-C4-C5-C6 -150°; C2-C3-S8-C9 -62°; C3-S8-C9-C10 100°, 1.16
3: C1-C2-C3-C4 120°; C2-C3-C4-C5 174°; C3-C4-C5-C6 58°; C2-C3-S8-C9 -74°; C3-S8-C9-C10 100°, 1.22
4: C1-C2-C3-C4 120°; C2-C3-C4-C5 57°; C3-C4-C5-C6 -178°; C2-C3-S8-C9 -178°; C3-S8-C9-C10 98°, 1.99
5: C1-C2-C3-C4 -1°; C2-C3-C4-C5 -74°; C3-C4-C5-C6 161°; C2-C3-S8-C9 65°; C3-S8-C9-C10 -103°, 2.10

C=C[C@@H](CC(C)=O)S/C=C/S:

1: C1-C2-C3-C4 123°; C2-C3-C4-C5 -73°; C3-C4-C5-C6 160°; C2-C3-S8-C9 62°; C3-S8-C9-C10 130°, 0.00
2: C1-C2-C3-C4 128°; C2-C3-C4-C5 -164°; C3-C4-C5-C6 -153°; C2-C3-S8-C9 66°; C3-S8-C9-C10 137°, 0.28
3: C1-C2-C3-C4 128°; C2-C3-C4-C5 -167°; C3-C4-C5-C6 -143°; C2-C3-S8-C9 66°; C3-S8-C9-C10 126°, 0.35
4: C1-C2-C3-C4 128°; C2-C3-C4-C5 -165°; C3-C4-C5-C6 -150°; C2-C3-S8-C9 66°; C3-S8-C9-C10 123°, 0.35
5: C1-C2-C3-C4 -12°; C2-C3-C4-C5 -60°; C3-C4-C5-C6 -47°; C2-C3-S8-C9 -64°; C3-S8-C9-C10 -135°, 0.50

C=C[C@@H](CC(C)=O)S/C=C/S(C)(=O)=O:

1: C1-C2-C3-C4 121°; C2-C3-C4-C5 -74°; C3-C4-C5-C6 158°; C2-C3-S8-C9 58°; C3-S8-C9-C10 173°, 0.00
2: C1-C2-C3-C4 121°; C2-C3-C4-C5 -74°; C3-C4-C5-C6 160°; C2-C3-S8-C9 61°; C3-S8-C9-C10 177°, 0.03
3: C1-C2-C3-C4 -8°; C2-C3-C4-C5 -171°; C3-C4-C5-C6 -160°; C2-C3-S8-C9 136°; C3-S8-C9-C10 165°, 0.77
4: C1-C2-C3-C4 126°; C2-C3-C4-C5 -178°; C3-C4-C5-C6 48°; C2-C3-S8-C9 65°; C3-S8-C9-C10 178°, 1.24
5: C1-C2-C3-C4 127°; C2-C3-C4-C5 62°; C3-C4-C5-C6 110°; C2-C3-S8-C9 61°; C3-S8-C9-C10 170°, 1.89

C=C[C@@H](CC(C)=O)S/C=C\S(C)(=O)=O:

1: C1-C2-C3-C4 118°; C2-C3-C4-C5 -74°; C3-C4-C5-C6 162°; C2-C3-S8-C9 61°; C3-S8-C9-C10 -173°, 0.00
2: C1-C2-C3-C4 117°; C2-C3-C4-C5 -73°; C3-C4-C5-C6 161°; C2-C3-S8-C9 62°; C3-S8-C9-C10 -171°, 0.00
3: C1-C2-C3-C4 -9°; C2-C3-C4-C5 -168°; C3-C4-C5-C6 -158°; C2-C3-S8-C9 140°; C3-S8-C9-C10 173°, 0.67
4: C1-C2-C3-C4 -6°; C2-C3-C4-C5 -174°; C3-C4-C5-C6 -125°; C2-C3-S8-C9 149°; C3-S8-C9-C10 155°, 0.97
5: C1-C2-C3-C4 124°; C2-C3-C4-C5 64°; C3-C4-C5-C6 112°; C2-C3-S8-C9 60°; C3-S8-C9-C10 -170°, 1.75

C=C[C@@H](CC(C)=O)S/C=C/[Si](C)(C)C:

1: C1-C2-C3-C4 -6°; C2-C3-C4-C5 -172°; C3-C4-C5-C6 -122°; C2-C3-S8-C9 154°; C3-S8-C9-C10 152°, 0.00
2: C1-C2-C3-C4 118°; C2-C3-C4-C5 -73°; C3-C4-C5-C6 159°; C2-C3-S8-C9 61°; C3-S8-C9-C10 -170°, 0.16
3: C1-C2-C3-C4 119°; C2-C3-C4-C5 -174°; C3-C4-C5-C6 -121°; C2-C3-S8-C9 160°; C3-S8-C9-C10 153°, 0.60
4: C1-C2-C3-C4 127°; C2-C3-C4-C5 -58°; C3-C4-C5-C6 -55°; C2-C3-S8-C9 64°; C3-S8-C9-C10 173°, 1.00
5: C1-C2-C3-C4 -8°; C2-C3-C4-C5 -73°; C3-C4-C5-C6 157°; C2-C3-S8-C9 161°; C3-S8-C9-C10 157°, 1.36